**Bonds broken and formed (calculated, isolated molecules, 298.15 K, bond dissociation enthalpies in kcal/mol, ±0.5 kcal/mol)**

CC(=O)CNCC(F)(F)F + hydrogen peroxide (OO) -> ONCC(F)(F)F + CC(=O)CO
Broken: N-C in CC(=O)CNCC(F)(F)F 78.7, O-O in hydrogen peroxide (OO) 50.1
Formed: N-O in ONCC(F)(F)F 62.8, C-O in CC(=O)CO 90.4
ΔH = 128.8 - 153.2 = -24.4 kcal/mol

CC(=O)CNCC(N)=O + hydrogen ([H][H]) -> acetone (CC(C)=O) + NCC(N)=O
Broken: C-N in CC(=O)CNCC(N)=O 77.3, H-H in hydrogen ([H][H]) 104.1
Formed: C-H in acetone (CC(C)=O) 96.4, N-H in NCC(N)=O 99.6
ΔH = 181.4 - 196.0 = -14.6 kcal/mol

CC(=O)CNCF + hydrogen bromide (Br) -> CC(=O)CNCBr + hydrogen fluoride (F)
Broken: C-F in CC(=O)CNCF 112.0, Br-H in hydrogen bromide (Br) 87.2
Formed: C-Br in CC(=O)CNCBr 68.6, F-H in hydrogen fluoride (F) 136.3
ΔH = 199.2 - 204.9 = -5.7 kcal/mol

CC(=O)CNCNC(C)=O + methane (C) -> ethane (CC) + CC(=O)CNCNC=O
Broken: C-C in CC(=O)CNCNC(C)=O 89.2, C-H in methane (C) 104.7
Formed: C-C in ethane (CC) 90.0, C-H in CC(=O)CNCNC=O 93.4
ΔH = 193.9 - 183.4 = 10.5 kcal/mol

CC(=O)CNCO + hydrogen ([H][H]) -> NCO + acetone (CC(C)=O)
Broken: N-C in CC(=O)CNCO 78.9, H-H in hydrogen ([H][H]) 104.1
Formed: N-H in NCO 101.3, C-H in acetone (CC(C)=O) 96.4
ΔH = 183.0 - 197.7 = -14.7 kcal/mol